Proton affinities (calculated, gas phase, 298.15 K, ±0.02 eV)

NC(=O)c1nnc[nH]1

ion formed: atom, proton affinity (eV)
NC(=O)c1n[nH+]c[nH]1: N, 9.333
NC(=O)c1[nH]cn[nH+]1: N, 9.097
NC(=[OH+])c1nnc[nH]1: O, 8.565

COC(=O)c1cncc(N)c1

COC(=O)c1c[nH+]cc(N)c1: N, 9.810
COC(=O)c1cncc([NH3+])c1: N, 8.780
COC(=[OH+])c1cncc(N)c1: O, 8.729
C[OH+]C(=O)c1cncc(N)c1: O, 7.845